Conformers (computed, isolated molecules, atoms numbered as in the SMILES, hydrogens last, from a machine-learned potential, ±0.4 kJ/mol):

CP(C)C[C@@H]1CC[C@@H](C(F)(F)F)C[C@@H]1C[C@@H]1CCCNC[C@@H]1NO

| conformer | shape | ΔE (kJ/mol) |
| --- | --- | --- |
| 1 | C1-P2-C4-C5 -179°; P2-C4-C5-C6 -74°; C7-C8-C9-F10 -57°; C13-C14-C15-C16 55°; C14-C15-C16-C17 -175°; C4 on C5 equatorial; C9 on C8 equatorial; C15 on C14 axial; hydrogen bond N23-H···N20 2.16 Å | 0.0 |
| 2 | C1-P2-C4-C5 98°; P2-C4-C5-C6 -60°; C7-C8-C9-F10 62°; C13-C14-C15-C16 129°; C14-C15-C16-C17 -66°; C4 on C5 equatorial; C9 on C8 equatorial; C15 on C14 axial | 12.7 |
| 3 | C1-P2-C4-C5 -78°; P2-C4-C5-C6 -74°; C7-C8-C9-F10 -58°; C13-C14-C15-C16 64°; C14-C15-C16-C17 -89°; C4 on C5 equatorial; C9 on C8 equatorial; C15 on C14 axial | 13.4 |
| 4 | C1-P2-C4-C5 -73°; P2-C4-C5-C6 -61°; C7-C8-C9-F10 -173°; C13-C14-C15-C16 176°; C14-C15-C16-C17 -61° | 19.2 |
| 5 | C1-P2-C4-C5 -170°; P2-C4-C5-C6 -68°; C7-C8-C9-F10 -173°; C13-C14-C15-C16 174°; C14-C15-C16-C17 -65° | 22.4 |

CP(C)C[C@@H]1CC[C@@H](C(F)(F)F)C[C@H]1C[C@@H]1CCCNC[C@@H]1NO

| conformer | shape | ΔE (kJ/mol) |
| --- | --- | --- |
| 1 | C1-P2-C4-C5 -174°; P2-C4-C5-C6 -66°; C7-C8-C9-F10 -58°; C13-C14-C15-C16 65°; C14-C15-C16-C17 -96°; C4 on C5 equatorial; C9 on C8 equatorial; C15 on C14 equatorial | 0.0 |
| 2 | C1-P2-C4-C5 101°; P2-C4-C5-C6 -65°; C7-C8-C9-F10 -59°; C13-C14-C15-C16 67°; C14-C15-C16-C17 -131°; C4 on C5 equatorial; C9 on C8 equatorial; C15 on C14 equatorial | 4.9 |
| 3 | C1-P2-C4-C5 97°; P2-C4-C5-C6 -55°; C7-C8-C9-F10 -177°; C13-C14-C15-C16 -48°; C14-C15-C16-C17 -60°; C4 on C5 equatorial; C9 on C8 equatorial; C15 on C14 equatorial; hydrogen bond N20-H···O24 2.10 Å | 10.3 |
| 4 | C1-P2-C4-C5 -77°; P2-C4-C5-C6 -67°; C7-C8-C9-F10 62°; C13-C14-C15-C16 -56°; C14-C15-C16-C17 -56°; C4 on C5 equatorial; C9 on C8 equatorial; C15 on C14 equatorial | 10.4 |
| 5 | C1-P2-C4-C5 -180°; P2-C4-C5-C6 -76°; C7-C8-C9-F10 178°; C13-C14-C15-C16 -76°; C14-C15-C16-C17 -75°; hydrogen bond N20-H···O24 2.12 Å | 24.6 |

CP(C)CC1CCNCC1

| conformer | shape | ΔE (kJ/mol) |
| --- | --- | --- |
| 1 | C1-P2-C4-C5 -78°; P2-C4-C5-C6 169°; C4 on C5 equatorial | 0.0 |
| 2 | C1-P2-C4-C5 -95°; P2-C4-C5-C6 61°; C4 on C5 equatorial | 1.9 |
| 3 | C1-P2-C4-C5 78°; P2-C4-C5-C6 67°; C4 on C5 equatorial | 2.9 |
| 4 | C1-P2-C4-C5 -164°; P2-C4-C5-C6 176°; C4 on C5 equatorial | 4.9 |
| 5 | C1-P2-C4-C5 -165°; P2-C4-C5-C6 -57°; C4 on C5 equatorial | 6.9 |